# Enthalpies of homolysis, calculated (isolated molecules, 298.15 K, ±0.5 kcal/mol)

## CSc1ncc(C(C)(C)C)cn1

| bond | radicals formed | enthalpy of homolysis (kcal/mol) |
| --- | --- | --- |
| C-H | CSc1n[c]c(C(C)(C)C)cn1 + hydrogen atom ([H]) | 104.8 |
| C-H | [CH2]C(C)(C)c1cnc(SC)nc1 + hydrogen atom ([H]) | 102.2 |
| C-C | CSc1nc[c]cn1 + tert-butyl radical (C[C](C)C) | 101.3 |
| C-H | [CH2]Sc1ncc(C(C)(C)C)cn1 + hydrogen atom ([H]) | 94.8 |
| C-S | C[S] + CC(C)(C)c1cn[c]nc1 | 86.6 |
| C-S | methyl radical ([CH3]) + CC(C)(C)c1cnc([S])nc1 | 77.0 |
| C-C | CSc1ncc([C](C)C)cn1 + methyl radical ([CH3]) | 76.0 |

## CSc1ncc(C(F)(F)F)cn1

| bond | radicals formed | enthalpy of homolysis (kcal/mol) |
| --- | --- | --- |
| C-F | CSc1ncc([C](F)F)cn1 + fluorine atom ([F]) | 119.3 |
| C-C | CSc1nc[c]cn1 + F[C](F)F | 110.9 |
| C-H | CSc1n[c]c(C(F)(F)F)cn1 + hydrogen atom ([H]) | 107.2 |
| C-H | [CH2]Sc1ncc(C(F)(F)F)cn1 + hydrogen atom ([H]) | 95.3 |
| C-S | C[S] + FC(F)(F)c1cn[c]nc1 | 87.8 |
| C-S | methyl radical ([CH3]) + FC(F)(F)c1cnc([S])nc1 | 77.9 |

## CSc1ncc(C2CC2)cn1

| bond | radicals formed | enthalpy of homolysis (kcal/mol) |
| --- | --- | --- |
| C-C | CSc1nc[c]cn1 + [CH]1CC1 | 114.9 |
| C-H | CSc1ncc(C2[CH]C2)cn1 + hydrogen atom ([H]) | 108.4 |
| C-H | CSc1n[c]c(C2CC2)cn1 + hydrogen atom ([H]) | 106.4 |
| C-H | CSc1ncc([C]2CC2)cn1 + hydrogen atom ([H]) | 97.6 |
| C-H | [CH2]Sc1ncc(C2CC2)cn1 + hydrogen atom ([H]) | 94.8 |
| C-S | C[S] + [c]1ncc(C2CC2)cn1 | 86.6 |
| C-S | methyl radical ([CH3]) + [S]c1ncc(C2CC2)cn1 | 77.0 |

## CSc1ncc(CN)cn1

| bond | radicals formed | enthalpy of homolysis (kcal/mol) |
| --- | --- | --- |
| C-H | CSc1n[c]c(CN)cn1 + hydrogen atom ([H]) | 105.9 |
| N-H | CSc1ncc(C[NH])cn1 + hydrogen atom ([H]) | 100.5 |
| C-C | CSc1nc[c]cn1 + [CH2]N | 97.7 |
| C-H | [CH2]Sc1ncc(CN)cn1 + hydrogen atom ([H]) | 94.8 |
| C-S | C[S] + NCc1cn[c]nc1 | 86.5 |
| C-H | CSc1ncc([CH]N)cn1 + hydrogen atom ([H]) | 80.2 |
| C-S | methyl radical ([CH3]) + NCc1cnc([S])nc1 | 77.0 |
| C-N | [CH2]c1cnc(SC)nc1 + amino radical ([NH2]) | 73.0 |

## CSc1ncc(CO)cn1

| bond | radicals formed | enthalpy of homolysis (kcal/mol) |
| --- | --- | --- |
| C-H | CSc1n[c]c(CO)cn1 + hydrogen atom ([H]) | 106.1 |
| O-H | CSc1ncc(C[O])cn1 + hydrogen atom ([H]) | 105.9 |
| C-C | CSc1nc[c]cn1 + [CH2]O | 101.1 |
| C-H | [CH2]Sc1ncc(CO)cn1 + hydrogen atom ([H]) | 95.0 |
| C-S | C[S] + OCc1cn[c]nc1 | 86.7 |
| C-H | CSc1ncc([CH]O)cn1 + hydrogen atom ([H]) | 83.0 |
| C-O | [CH2]c1cnc(SC)nc1 + hydroxyl radical ([OH]) | 80.7 |
| C-S | methyl radical ([CH3]) + OCc1cnc([S])nc1 | 77.2 |

## CSc1ncc(F)cn1

| bond | radicals formed | enthalpy of homolysis (kcal/mol) |
| --- | --- | --- |
| C-F | CSc1nc[c]cn1 + fluorine atom ([F]) | 124.8 |
| C-H | CSc1n[c]c(F)cn1 + hydrogen atom ([H]) | 107.4 |
| C-H | [CH2]Sc1ncc(F)cn1 + hydrogen atom ([H]) | 95.0 |
| C-S | C[S] + Fc1cn[c]nc1 | 86.9 |
| C-S | methyl radical ([CH3]) + Fc1cnc([S])nc1 | 77.3 |